Distorted molecules: calculated positions (Å), displacements from the relaxed shape (Å), forces (eV/Å, ±0.009) and work on the way back, half of force times distance (eV); atoms in the order of the SMILES, hydrogens last

F[C@@H]1C[C@@H]1/C=C\c1ccco1:

atom x y z dx dy dz Fx Fy Fz work
F1 -1.986 -0.863 3.105 -0.064 0.034 -0.006 0.628 -0.353 -0.478 0.025
C2 -2.107 -1.197 1.764 0.011 -0.014 -0.024 -2.159 0.172 0.800 0.023
C3 -1.383 -2.376 1.227 -0.029 -0.058 0.001 2.535 1.753 2.382 0.086
C4 -1.015 -0.937 0.811 -0.017 -0.055 -0.026 1.094 0.866 1.542 0.053
C5 0.196 -0.246 1.342 -0.050 0.063 -0.026 -0.459 -2.475 1.853 0.091
C6 1.105 0.508 0.748 -0.022 0.034 0.025 -1.674 -0.458 -2.389 0.019
C7 1.116 0.909 -0.627 0.008 -0.047 0.010 1.346 2.568 -2.314 0.067
C8 1.921 1.792 -1.376 -0.069 0.026 -0.084 5.664 0.055 7.696 0.518
C9 1.495 1.989 -2.587 0.001 0.063 0.034 -3.398 -0.261 -4.088 0.079
C10 0.306 1.265 -2.627 -0.045 0.062 0.054 1.810 2.151 -4.125 0.085
O11 0.177 0.674 -1.541 0.081 0.069 -0.055 -4.308 -4.601 4.545 0.458
H12 -3.166 -0.972 1.529 -0.029 0.018 0.040 0.925 -0.377 -0.386 0.025
H13 -1.760 -2.932 0.452 0.061 0.020 -0.037 -0.926 -1.547 -1.220 0.021
H14 -0.592 -2.772 1.927 0.077 0.033 0.022 -1.235 0.049 -0.958 0.057
H15 -1.344 -0.598 -0.103 -0.047 -0.030 0.046 -0.615 0.411 -1.957 0.037
H16 0.421 -0.620 2.368 -0.044 -0.073 -0.033 -0.122 0.806 -0.648 0.016
H17 1.926 0.860 1.240 -0.068 0.049 -0.037 1.961 0.727 1.503 0.077
H18 2.893 2.190 -0.890 0.011 -0.003 -0.022 -1.742 -0.509 -1.078 -0.003
H19 1.850 2.506 -3.418 -0.077 0.006 0.003 0.810 0.904 -0.764 0.030
H20 -0.357 1.010 -3.435 0.008 -0.008 0.024 -0.136 0.121 0.084 0.000

Sum of the work: 1.763 eV. Energy above the relaxed shape: 1.693 eV

O=CCc1cccc(Br)c1:

atom x y z dx dy dz Fx Fy Fz work
O1 -3.224 -1.332 0.937 0.000 0.000 0.000 0.007 -0.011 0.001 0.000
C2 -2.569 -0.384 0.582 0.000 0.000 0.000 0.000 0.039 -0.019 0.000
C3 -1.752 -0.346 -0.689 0.000 0.000 0.000 -0.137 0.242 -0.082 0.000
C4 -0.302 -0.108 -0.356 0.000 0.000 0.000 0.109 -2.289 0.713 0.000
C5 0.410 -1.254 0.211 -0.054 -0.117 0.019 4.783 10.116 -1.551 0.736
C6 1.791 -0.919 0.538 0.000 0.000 0.000 -1.927 -1.574 -0.128 0.000
C7 2.374 0.330 0.351 0.000 0.000 0.000 -0.405 -0.159 -0.084 0.000
C8 1.604 1.349 -0.188 0.000 0.000 0.000 0.009 0.040 -0.009 0.000
Br9 2.372 3.054 -0.449 0.000 0.000 0.000 -0.008 -0.024 0.001 0.000
C10 0.276 1.146 -0.542 0.000 0.000 0.000 0.159 -0.402 0.177 0.000
H11 -2.513 0.530 1.202 0.000 0.000 0.000 -0.001 -0.018 -0.010 0.000
H12 -2.128 0.470 -1.310 0.000 0.000 0.000 -0.058 -0.004 -0.006 0.000
H13 -1.894 -1.286 -1.217 0.000 0.000 0.000 -0.003 -0.019 -0.012 0.000
H14 0.016 -2.109 0.347 0.000 0.000 0.000 -2.704 -5.886 0.929 0.000
H15 2.378 -1.723 0.956 0.000 0.000 0.000 0.243 0.061 0.059 0.000
H16 3.406 0.508 0.615 0.000 0.000 0.000 -0.020 -0.062 0.016 0.000
H17 -0.298 1.957 -0.968 0.000 0.000 0.000 -0.044 -0.052 0.004 0.000

Sum of the work: 0.736 eV. Energy above the relaxed shape: 0.686 eV

[SiH3]c1cccnc1:

atom x y z dx dy dz Fx Fy Fz work
Si1 1.486 -0.645 1.651 0.148 0.068 -0.113 -4.879 -2.647 2.907 0.615
C2 0.259 -0.030 0.378 -0.080 0.089 0.071 9.997 0.830 1.043 0.326
C3 -0.979 -0.079 0.413 0.080 0.047 0.099 -11.921 -1.077 -1.543 0.579
C4 -1.673 0.300 -0.844 0.078 -0.017 -0.041 -4.659 -0.235 4.527 0.273
C5 -0.984 0.848 -1.849 0.039 0.090 0.053 -4.966 0.254 -3.528 0.179
N6 0.281 0.810 -1.871 -0.030 0.029 0.073 4.836 1.507 0.084 0.048
C7 0.899 0.537 -0.730 -0.058 0.186 0.126 1.415 -1.618 -1.859 0.309
H8 0.728 -0.269 3.057 0.010 -0.039 0.043 1.213 -0.363 -1.551 0.020
H9 2.763 -0.200 1.636 0.049 -0.006 -0.014 2.609 1.081 -0.354 -0.063
H10 1.412 -2.249 1.690 0.030 -0.061 -0.116 0.325 1.738 -0.244 0.034
H11 -1.712 -0.503 1.207 -0.108 -0.035 0.021 1.849 0.705 -1.092 0.124
H12 -2.925 0.313 -0.787 -0.094 -0.012 0.040 3.706 -0.099 -0.450 0.183
H13 -1.586 1.189 -2.811 -0.055 0.075 -0.022 1.480 -0.634 1.917 0.086
H14 2.011 0.425 -0.815 -0.027 0.035 0.103 -1.006 0.559 0.143 -0.031

Sum of the work: 2.679 eV. Energy above the relaxed shape: 2.654 eV